**Tautomers (calculated, isolated molecules, 298.15 K, machine-learned potential, ±0.016 eV)**

tautomer A: tautomer B | ΔH (A to B) (eV) | ΔG (A to B) (eV)
Nc1nc(CO)co1: N=c1[nH]c(CO)co1 | 0.428 | 0.430